## Conformers, calculated (gas phase, atoms numbered as in the SMILES, hydrogens last, from a machine-learned potential, ±0.004 eV)

### C=CCC(=O)NCF

| conformer | shape | relative energy (eV) |
| --- | --- | --- |
| 1 | C1-C2-C3-C4 109°; C2-C3-C4-O5 152°; C3-C4-N6-C7 -170°; C4-N6-C7-F8 90° | 0.000 |
| 2 | C1-C2-C3-C4 -128°; C2-C3-C4-O5 -98°; C3-C4-N6-C7 11°; C4-N6-C7-F8 77° | 0.077 |
| 3 | C1-C2-C3-C4 128°; C2-C3-C4-O5 7°; C3-C4-N6-C7 13°; C4-N6-C7-F8 75° | 0.098 |
| 4 | C1-C2-C3-C4 128°; C2-C3-C4-O5 99°; C3-C4-N6-C7 18°; C4-N6-C7-F8 84° | 0.137 |
| 5 | C1-C2-C3-C4 -3°; C2-C3-C4-O5 100°; C3-C4-N6-C7 17°; C4-N6-C7-F8 92° | 0.157 |

### N[C@@H](Cc1ccccc1)[C@@H]1CO1

| conformer | shape | relative energy (eV) |
| --- | --- | --- |
| 1 | H13-N1-C2-C3 178°; N1-C2-C3-C4 -64°; C2-C3-C4-C5 -78°; N1-C2-C10-C11 143° | 0.000 |
| 2 | H13-N1-C2-C3 -62°; N1-C2-C3-C4 -60°; C2-C3-C4-C5 101°; N1-C2-C10-C11 25° | 0.007 |
| 3 | H13-N1-C2-C3 63°; N1-C2-C3-C4 -178°; C2-C3-C4-C5 77°; N1-C2-C10-C11 144° | 0.011 |
| 4 | H13-N1-C2-C3 55°; N1-C2-C3-C4 -175°; C2-C3-C4-C5 -101°; N1-C2-C10-C11 23° | 0.022 |
| 5 | H13-N1-C2-C3 171°; N1-C2-C3-C4 -176°; C2-C3-C4-C5 79°; N1-C2-C10-C11 20° | 0.038 |

### C=C(C)c1cc(C(N)=O)[nH]n1

| conformer | shape | relative energy (eV) |
| --- | --- | --- |
| 1 | C1-C2-C4-C5 0°; C5-C6-C7-N8 0°; C6-C7-N8-H18 0° | 0.000 |
| 2 | C1-C2-C4-C5 180°; C5-C6-C7-N8 0°; C6-C7-N8-H18 2° | 0.038 |
| 3 | C1-C2-C4-C5 -1°; C5-C6-C7-N8 -160°; C6-C7-N8-H18 173° | 0.177 |
| 4 | C1-C2-C4-C5 178°; C5-C6-C7-N8 -160°; C6-C7-N8-H18 33° | 0.214 |